Effects of one substituent (calculated, gas phase, 298.15 K, ±0.5 kcal/mol)

Bond dissociation enthalpy:

substituent	molecule	product	bond dissociation enthalpy (kcal/mol)
methylthio	CSC(C)(C)CC(C)=O	CSC(C)(C)[CH]C(C)=O + [H]	92.8
nitro	CC(=O)CC(C)(C)[N+](=O)[O-]	CC(=O)[CH]C(C)(C)[N+](=O)[O-] + [H]	94.4
ethynyl	C#CC(C)(C)CC(C)=O	C#CC(C)(C)[CH]C(C)=O + [H]	93.3
methoxycarbonyl	COC(=O)C(C)(C)CC(C)=O	COC(=O)C(C)(C)[CH]C(C)=O + [H]	93.6
acetoxy	CC(=O)CC(C)(C)OC(C)=O	CC(=O)[CH]C(C)(C)OC(C)=O + [H]	92.9

Proton affinity:

substituent	molecule	product	proton affinity (kcal/mol)
tert-butyl	CC(C)(C)c1nc(Br)co1	CC(C)(C)c1[nH+]c(Br)co1	216.2
benzyl	Brc1coc(Cc2ccccc2)n1	Brc1coc(Cc2ccccc2)[nH+]1	217.7
trifluoromethyl	FC(F)(F)c1nc(Br)co1	FC(F)(F)c1[nH+]c(Br)co1	195.8
carbamoyl	NC(=O)c1nc(Br)co1	NC(=O)c1[nH+]c(Br)co1	206.0
mercapto	Sc1nc(Br)co1	Sc1[nH+]c(Br)co1	208.3

substituent	molecule	product	proton affinity (kcal/mol)
cyclopropyl	O=[N+]([O-])c1cccc(S(=O)(=O)NCC2CC2)c1	O=[N+]([O-])c1cccc(S(=O)(=[OH+])NCC2CC2)c1	192.3
H	CNS(=O)(=O)c1cccc([N+](=O)[O-])c1	CNS(=O)(=[OH+])c1cccc([N+](=O)[O-])c1	191.0
methylthio	CSCNS(=O)(=O)c1cccc([N+](=O)[O-])c1	CSCNS(=O)(=[OH+])c1cccc([N+](=O)[O-])c1	194.1
hydroxy	O=[N+]([O-])c1cccc(S(=O)(=O)NCO)c1	O=[N+]([O-])c1cccc(S(=O)(=[OH+])NCO)c1	190.9
mercapto	O=[N+]([O-])c1cccc(S(=O)(=O)NCS)c1	O=[N+]([O-])c1cccc(S(=O)(=[OH+])NCS)c1	189.8